Reaction enthalpies from bond strengths (computed, isolated molecules, 298.15 K, bond dissociation enthalpies in kcal/mol, from a machine-learned potential, ±0.5 kcal/mol)

C1=CC(Cc2ccccc2)C=CC1 + C → CC1C=CC(Cc2ccccc2)C=C1 + [H][H]
Broken: C-H in C1=CC(Cc2ccccc2)C=CC1 75.7, C-H in C 104.7
Formed: C-C in CC1C=CC(Cc2ccccc2)C=C1 66.0, H-H in [H][H] 104.1
ΔH = 180.4 - 170.1 = 10.3 kcal/mol

N#CCCC(N)=O + Cl → N#CC(Cl)CC(N)=O + [H][H]
Broken: C-H in N#CCCC(N)=O 93.5, Cl-H in Cl 103.0
Formed: C-Cl in N#CC(Cl)CC(N)=O 71.6, H-H in [H][H] 104.1
ΔH = 196.5 - 175.7 = 20.8 kcal/mol